**Geometry of CC(C)(C=O)CCO, C6H12O2, calculated (gas phase, Å, at the energy minimum)**

Rotational constants (GHz): 2.556, 1.776, 1.426

20
CC(C)(C=O)CCO C6H12O2
C -0.9663 1.2640 0.1627
C -0.5076 -0.1770 -0.0567
C -1.5179 -0.8979 -0.9611
C -0.5815 -0.9091 1.2662
O 0.2610 -1.6488 1.7170
C 0.8878 -0.2716 -0.6739
C 1.9332 0.6607 -0.0794
O 1.9994 0.6167 1.3345
H -1.9829 1.2852 0.5581
H -0.3142 1.7869 0.8600
H -0.9680 1.8019 -0.7859
H -1.1890 -1.9133 -1.1817
H -1.6195 -0.3548 -1.9005
H -2.5026 -0.9485 -0.4936
H -1.5320 -0.7565 1.8131
H 1.2300 -1.3055 -0.5898
H 0.8134 -0.0487 -1.7417
H 1.7070 1.6961 -0.3324
H 2.9064 0.4246 -0.5200
H 1.9434 -0.3044 1.6052